# Conformers, computed (gas phase, atoms numbered as in the SMILES, hydrogens last, machine-learned potential, ±0.4 kJ/mol)

## O=C(CCl)NCc1ccc(F)cc1

conformer: shape, energy above the lowest (kJ/mol)
1: O1-C2-C3-Cl4 180°; O1-C2-N5-C6 3°; C2-N5-C6-C7 91°; N5-C6-C7-C8 -72°, 0.0
2: O1-C2-C3-Cl4 178°; O1-C2-N5-C6 -2°; C2-N5-C6-C7 -93°; N5-C6-C7-C8 -110°, 0.0
3: O1-C2-C3-Cl4 178°; O1-C2-N5-C6 0°; C2-N5-C6-C7 -151°; N5-C6-C7-C8 -103°, 3.3

## O=C(CCl)NCc1ccccc1

1: O1-C2-C3-Cl4 177°; O1-C2-N5-C6 -4°; C2-N5-C6-C7 -94°; N5-C6-C7-C8 -104°, 0.0
2: O1-C2-C3-Cl4 178°; O1-C2-N5-C6 -5°; C2-N5-C6-C7 -90°; N5-C6-C7-C8 -98°, 0.2
3: O1-C2-C3-Cl4 174°; O1-C2-N5-C6 -2°; C2-N5-C6-C7 -136°; N5-C6-C7-C8 -127°, 1.9
4: O1-C2-C3-Cl4 180°; O1-C2-N5-C6 0°; C2-N5-C6-C7 173°; N5-C6-C7-C8 -85°, 2.8